Conformers (computed, gas phase, atoms numbered as in the SMILES, hydrogens last, from a machine-learned potential, ±0.004 eV):

CC(=O)Nc1scc2c1[C@@H](P(C)C)[C@H](OC(F)(F)F)O2:

conformer: shape, energy above the lowest (eV)
- 1: C1-C2-N4-C5 179°; C2-N4-C5-S6 -6°; C9-C10-P11-C12 170°; C10-C14-O15-C16 155°; C14-O15-C16-F17 57°, 0.000
- 2: C1-C2-N4-C5 178°; C2-N4-C5-S6 5°; C9-C10-P11-C12 -58°; C10-C14-O15-C16 163°; C14-O15-C16-F17 63°, 0.059
- 3: C1-C2-N4-C5 180°; C2-N4-C5-S6 -147°; C9-C10-P11-C12 69°; C10-C14-O15-C16 108°; C14-O15-C16-F17 -58°, 0.092
- 4: C1-C2-N4-C5 178°; C2-N4-C5-S6 3°; C9-C10-P11-C12 -70°; C10-C14-O15-C16 157°; C14-O15-C16-F17 -63°, 0.105
- 5: C1-C2-N4-C5 179°; C2-N4-C5-S6 -5°; C9-C10-P11-C12 170°; C10-C14-O15-C16 -78°; C14-O15-C16-F17 42°, 0.131

CC(=O)Nc1sccc1C#Cc1ncc(F)s1:

- 1: C1-C2-N4-C5 -178°; C2-N4-C5-S6 0°, 0.000
- 2: C1-C2-N4-C5 -178°; C2-N4-C5-S6 -1°, 0.000
- 3: C1-C2-N4-C5 179°; C2-N4-C5-S6 -1°, 0.057
- 4: C1-C2-N4-C5 -2°; C2-N4-C5-S6 17°, 0.255
- 5: C1-C2-N4-C5 0°; C2-N4-C5-S6 -1°, 0.258

CC(=O)Nc1sccc1COc1cc[nH]c1:

- 1: C1-C2-N4-C5 174°; C2-N4-C5-S6 0°; C8-C9-C10-O11 -147°; C9-C10-O11-C12 69°; C10-O11-C12-C13 174°, 0.000
- 2: C1-C2-N4-C5 -176°; C2-N4-C5-S6 4°; C8-C9-C10-O11 136°; C9-C10-O11-C12 176°; C10-O11-C12-C13 -179°, 0.040
- 3: C1-C2-N4-C5 -179°; C2-N4-C5-S6 6°; C8-C9-C10-O11 136°; C9-C10-O11-C12 176°; C10-O11-C12-C13 -179°, 0.041
- 4: C1-C2-N4-C5 174°; C2-N4-C5-S6 1°; C8-C9-C10-O11 -150°; C9-C10-O11-C12 72°; C10-O11-C12-C13 -9°, 0.051
- 5: C1-C2-N4-C5 172°; C2-N4-C5-S6 -5°; C8-C9-C10-O11 -88°; C9-C10-O11-C12 -64°; C10-O11-C12-C13 94°, 0.084

CC(=O)Nc1scnc1C[C@@H](C)[C@]1(N)CNCSC1:

- 1: C1-C2-N4-C5 -176°; C2-N4-C5-S6 8°; N8-C9-C10-C11 86°; C9-C10-C11-C12 -59°; C10-C11-C13-N14 40°; hydrogen bond N4-H···N14 1.95 Å, 0.000
- 2: C1-C2-N4-C5 -179°; C2-N4-C5-S6 -2°; N8-C9-C10-C11 -90°; C9-C10-C11-C12 -69°; C10-C11-C13-N14 40°; C11 on C13 equatorial; N14 on C13 axial; hydrogen bond N14-H···N8 2.25 Å, 0.037
- 3: C1-C2-N4-C5 -179°; C2-N4-C5-S6 -3°; N8-C9-C10-C11 -94°; C9-C10-C11-C12 -67°; C10-C11-C13-N14 164°; C11 on C13 equatorial; N14 on C13 axial, 0.080
- 4: C1-C2-N4-C5 -177°; C2-N4-C5-S6 0°; N8-C9-C10-C11 74°; C9-C10-C11-C12 72°; C10-C11-C13-N14 -54°; C11 on C13 equatorial; N14 on C13 axial, 0.081
- 5: C1-C2-N4-C5 178°; C2-N4-C5-S6 0°; N8-C9-C10-C11 -98°; C9-C10-C11-C12 75°; C10-C11-C13-N14 -50°; C11 on C13 equatorial; N14 on C13 axial, 0.103

CC(=O)Nc1snc2cnnc(NO)c12:

- 1: C1-C2-N4-C5 176°; C2-N4-C5-S6 -1°; N11-C12-N13-O14 -124°; C12-N13-O14-H22 54°; hydrogen bond N4-H···O14 1.96 Å, 0.000
- 2: C1-C2-N4-C5 -177°; C2-N4-C5-S6 2°; N11-C12-N13-O14 2°; C12-N13-O14-H22 -8°; hydrogen bond O14-H···N11 1.90 Å, 0.029
- 3: C1-C2-N4-C5 -175°; C2-N4-C5-S6 1°; N11-C12-N13-O14 128°; C12-N13-O14-H22 165°; hydrogen bond N4-H···O14 1.94 Å, 0.096
- 4: C1-C2-N4-C5 -173°; C2-N4-C5-S6 126°; N11-C12-N13-O14 -7°; C12-N13-O14-H22 1°; hydrogen bond N13-H···O3 1.92 Å; hydrogen bond O14-H···N11 1.87 Å, 0.239
- 5: C1-C2-N4-C5 -172°; C2-N4-C5-S6 125°; N11-C12-N13-O14 -7°; C12-N13-O14-H22 2°; hydrogen bond N13-H···O3 1.93 Å; hydrogen bond O14-H···N11 1.87 Å, 0.242

CC(=O)Nc1snnc1NC(F)F:

- 1: C1-C2-N4-C5 -180°; C2-N4-C5-S6 0°; N8-C9-N10-C11 -109°; C9-N10-C11-F12 -75°, 0.000
- 2: C1-C2-N4-C5 177°; C2-N4-C5-S6 1°; N8-C9-N10-C11 -91°; C9-N10-C11-F12 -74°, 0.005
- 3: C1-C2-N4-C5 -175°; C2-N4-C5-S6 0°; N8-C9-N10-C11 -83°; C9-N10-C11-F12 81°, 0.056
- 4: C1-C2-N4-C5 -180°; C2-N4-C5-S6 138°; N8-C9-N10-C11 -4°; C9-N10-C11-F12 -78°; hydrogen bond N10-H···O3 1.95 Å, 0.138
- 5: C1-C2-N4-C5 -180°; C2-N4-C5-S6 -138°; N8-C9-N10-C11 -1°; C9-N10-C11-F12 -62°; hydrogen bond N10-H···O3 1.92 Å, 0.259